Isomers of C11H11F3N2O4 (calculated, isolated molecules, 298.15 K, from a machine-learned potential, ±4 kJ/mol)

| isomer | ΔH relative to the lowest isomer listed (kJ/mol) |
| --- | --- |
| COC(=O)c1n[nH]c2c1CCC[C@H]2C(=O)OC(F)(F)F | 0.0 |
| O=C(O[C@]12CC[C@H]1OC[C@H]2OC(F)(F)F)c1cc[nH]n1 | 161.4 |
| NCCC(=O)Cc1cccc(OC(F)(F)F)c1[N+](=O)[O-] | 322.2 |